## Enthalpies of isomers (calculated, isolated molecules, 298.15 K)

### C13H16O2 (±0.2 kcal/mol)

isomer	enthalpy above the lowest of these (kcal/mol)
C=C(C)/C=C(\O)Cc1ccc(OC)cc1	0.0
C=C(C)/C=C(/O)Cc1ccc(OC)cc1	2.9

### C12H11F3O3 (±0.3 kcal/mol)

isomer	enthalpy above the lowest of these (kcal/mol)
CO/C(O)=C/C(=O)Cc1ccc(C(F)(F)F)cc1	0.0
CO/C(O)=C\C(=O)Cc1ccc(C(F)(F)F)cc1	15.3

### C11H9NO2 (±0.2 kcal/mol)

isomer	enthalpy above the lowest of these (kcal/mol)
CC#C/C=C/c1ccc([N+](=O)[O-])cc1	0.0
CC#C/C=C\c1ccc([N+](=O)[O-])cc1	0.2

### C10H17NO2 (±0.6 kcal/mol)

isomer	enthalpy above the lowest of these (kcal/mol)
CC(C)[C@H]1CCC(=O)[C@@H](C(N)=O)C1	0.0
CC[C@H]1CCC(=O)[C@@H](NC(C)=O)C1	1.0
CC(=O)[C@H]1CCC(=O)[C@H](N(C)C)C1	30.9
CC(=O)[C@H]1C[C@H](N(C)C)CCC1=O	31.6